A relaxed molecule: calculated positions (Å); atoms in no particular order

atom x y z
F1 0.430 0.077 5.263
H2 2.447 -0.020 -1.224
H3 -0.732 1.560 2.939
C4 -0.333 -0.150 -2.813
H5 0.046 2.076 0.652
H6 -2.252 -0.859 -3.278
C7 -1.711 0.596 -4.684
H8 1.739 1.580 -1.099
H9 1.188 -2.259 2.728
C10 -0.140 0.841 2.390
F11 -1.554 -0.346 4.555
C12 1.063 0.205 0.395
C13 0.511 0.151 -2.008
H14 -1.000 -1.352 -4.397
C15 0.941 -1.312 2.274
F16 -0.108 -1.935 4.720
C17 -0.262 -0.653 4.376
C18 -2.002 1.503 -5.421
C19 0.298 1.128 1.107
C20 0.184 -0.381 2.972
H21 -2.257 2.305 -6.066
C22 1.377 -1.014 0.988
C23 -1.356 -0.515 -3.797
H24 1.965 -1.739 0.440
C25 1.521 0.515 -1.012

SMILES: C#CCC#CCc1ccc(C(F)(F)F)cc1